## Tautomers (computed, isolated molecules, 298.15 K, ±2 kJ/mol)

tautomer A	tautomer B	ΔH (A to B) (kJ/mol)	ΔG (A to B) (kJ/mol)	B at equilibrium (%)
CC#CCC(=O)CC(O)CC(C)=O	CC#CCC(O)=CC(O)C=C(C)O	78	81	<1
CC#CCC(=O)CC(O)CC(C)=O	CC#CC=C(O)CC(O)C=C(C)O	58	61	<1
CC#CCC(=O)CC(O)CC(C)=O	CC#CCC(O)=CC(O)CC(C)=O	34	39	<1
CC#CCC(=O)CC(O)CC(C)=O	CC#CCC(=O)CC(O)C=C(C)O	42	46	<1
CC(=O)C(O)CC(=O)CC=O	CC(=O)C(O)C=C(O)C=CO	32	37	<1
CC(=O)C(O)CC(=O)CC=O	CC(O)C(=O)CC(=O)CC=O	6	6	7
CC(=O)C(O)CC(=O)CC=O	CC(O)C(=O)CC(O)=CC=O	-4	2	34
CC(=O)C(O)CC(=O)CC=O	CC(O)C(=O)CC(=O)C=CO	-10	-3	77
CC(=O)C(O)CC(=O)CCCO	CC(O)C(=O)C=C(O)CCCO	1	1	42
CC(=O)C(O)CC(=O)CCCO	C=C(O)C(O)CC(O)=CCCO	95	100	<1
CC(=O)C(O)CC(=O)CCCO	CC(O)C(=O)CC(O)=CCCO	37	40	<1
CC(=O)C(O)CC(=O)CCCO	CC(O)C(O)=CC(O)=CCCO	61	62	<1
CC(=O)C(O)CC(=O)CCO	CC(O)C(=O)CC(O)=CCO	57	52	<1
CC(=O)C(O)CC(=O)CCO	CC(O)=C(O)CC(=O)CCO	49	43	<1
CC(=O)C(O)CC(=O)CCO	CC(=O)C(O)C=C(O)CCO	45	41	<1
CC(=O)C(O)CC(=O)CCO	CC(O)C(O)=CC(=O)CCO	22	18	<1
CC(=O)CC(=O)CC(O)CF	C=C(O)C=C(O)CC(O)CF	65	69	<1
CC(=O)CC(=O)CC(O)CF	CC(=O)C=C(O)CC(O)CF	-10	-8	96
CC(=O)CC(=O)CC(O)CF	CC(O)=CC(=O)CC(O)CF	-19	-14	>99
CC(=O)CC(=O)CC(O)CF	C=C(O)CC(=O)CC(O)CF	43	47	<1
CC(=O)CC(=O)CC(O)c1ccccc1	CC(O)=CC(=O)CC(O)c1ccccc1	-11	-8	95
CC(=O)CC(=O)CC(O)c1ccccc1	CC(O)=CC(O)=CC(O)c1ccccc1	55	56	<1
CC(=O)CC(=O)CC(O)c1ccccc1	C=C(O)CC(=O)CC(O)c1ccccc1	51	51	<1
CC(=O)CC(=O)CC(O)c1ccccc1	CC(=O)CC(O)=CC(O)c1ccccc1	44	41	<1